## Reaction enthalpies from bond strengths (calculated, gas phase, 298.15 K, bond dissociation enthalpies in kcal/mol, machine-learned potential, ±0.6 kcal/mol)

CSCC(=O)NCOC(C)=O + CCl (chloromethane) → COC(C)=O (methyl acetate) + CSCC(=O)NCCl; broken O-C in CSCC(=O)NCOC(C)=O 83.6, C-Cl in CCl (chloromethane) 83.6; formed O-C in COC(C)=O (methyl acetate) 87.2, C-Cl in CSCC(=O)NCCl 78.6; ΔH 167.2 - 165.8 = 1.4 kcal/mol